Bond dissociation enthalpies, computed (isolated molecules, 298.15 K, some bonds left out, machine-learned potential, ±0.5 kcal/mol):

C[Si](C)(C)c1nc2c([nH]1)CC([N+](=O)[O-])C(COc1cnon1)CC2:

bond: radicals formed, bond dissociation enthalpy (kcal/mol)
- C-O: [CH2]C1CCc2nc([Si](C)(C)C)[nH]c2CC1[N+](=O)[O-] + [O]c1cnon1, 73.3
- C-H: C[Si](C)(C)c1nc2c([nH]1)[CH]C([N+](=O)[O-])C(COc1cnon1)CC2 + [H] (hydrogen atom), 86.1
- C-C: C[Si](C)(C)c1nc2c([nH]1)CC([N+](=O)[O-])[CH]CC2 + [CH2]Oc1cnon1, 87.8
- C-H: C[Si](C)(C)c1nc2c([nH]1)CC([N+](=O)[O-])C(COc1cnon1)C[CH]2 + [H] (hydrogen atom), 89.6
- C-Si: [CH3] (methyl radical) + C[Si](C)c1nc2c([nH]1)CC([N+](=O)[O-])C(COc1cnon1)CC2, 91.9
- N-H: C[Si](C)(C)C1=NC2=C(CC([N+](=O)[O-])C(COc3cnon3)CC2)[N]1 + [H] (hydrogen atom), 92.5
- C-H: C[Si](C)(C)c1nc2c([nH]1)C[C]([N+](=O)[O-])C(COc1cnon1)CC2 + [H] (hydrogen atom), 93.7
- C-H: C[Si](C)(C)c1nc2c([nH]1)CC([N+](=O)[O-])[C](COc1cnon1)CC2 + [H] (hydrogen atom), 94.6
- C-H: C[Si](C)(C)c1nc2c([nH]1)CC([N+](=O)[O-])C([CH]Oc1cnon1)CC2 + [H] (hydrogen atom), 98.5
- C-H: C[Si](C)(C)c1nc2c([nH]1)CC([N+](=O)[O-])C(COc1cnon1)[CH]C2 + [H] (hydrogen atom), 98.9
- C-H: [CH2][Si](C)(C)c1nc2c([nH]1)CC([N+](=O)[O-])C(COc1cnon1)CC2 + [H] (hydrogen atom), 101.8
- C-O: C[Si](C)(C)c1nc2c([nH]1)CC([N+](=O)[O-])C(C[O])CC2 + [c]1cnon1, 109.3
- C-Si: C[Si](C)C + O=[N+]([O-])C1Cc2[nH][c]nc2CCC1COc1cnon1, 110.6
- C-H: C[Si](C)(C)c1nc2c([nH]1)CC([N+](=O)[O-])C(COc1[c]non1)CC2 + [H] (hydrogen atom), 120.2

FC(F)(F)C1COC(Cl)C1:

- C-Cl: FC(F)(F)C1C[CH]OC1 + [Cl] (chlorine atom), 84.0
- C-H: FC(F)(F)C1[CH]OC(Cl)C1 + [H] (hydrogen atom), 96.7
- C-H: FC(F)(F)C1CO[C](Cl)C1 + [H] (hydrogen atom), 97.7
- C-C: F[C](F)F + ClC1C[CH]CO1, 98.4
- C-H: FC(F)(F)C1[CH]C(Cl)OC1 + [H] (hydrogen atom), 99.3
- C-H: FC(F)(F)[C]1COC(Cl)C1 + [H] (hydrogen atom), 100.4
- C-F: [F] (fluorine atom) + F[C](F)C1COC(Cl)C1, 127.7

F[SiH2]COc1ccccc1:

- C-O: [CH2][SiH2]F + [O]c1ccccc1 (phenoxy radical), 59.4
- C-Si: F[SiH2] + [CH2]Oc1ccccc1, 84.4
- C-H: F[SiH2][CH]Oc1ccccc1 + [H] (hydrogen atom), 90.4
- C-O: [O]C[SiH2]F + [c]1ccccc1 (phenyl radical), 95.0
- Si-H: F[SiH]COc1ccccc1 + [H] (hydrogen atom), 95.4
- C-H: F[SiH2]COc1c[c]ccc1 + [H] (hydrogen atom), 112.5
- C-H: F[SiH2]COc1[c]cccc1 + [H] (hydrogen atom), 112.7
- C-H: F[SiH2]COc1cc[c]cc1 + [H] (hydrogen atom), 113.7
- F-Si: [F] (fluorine atom) + [SiH2]COc1ccccc1, 155.0

C#Cc1nccc(NC(C)=O)n1:

- C-C: C#Cc1nccc(N[C]=O)n1 + [CH3] (methyl radical), 89.5
- C-N: C#Cc1nccc([NH])n1 + C[C]=O (acetyl radical), 91.6
- C-H: C#Cc1nccc(NC([CH2])=O)n1 + [H] (hydrogen atom), 98.0
- N-H: C#Cc1nccc([N]C(C)=O)n1 + [H] (hydrogen atom), 107.0
- C-H: C#Cc1n[c]cc(NC(C)=O)n1 + [H] (hydrogen atom), 107.9
- C-N: C#Cc1n[c]ccn1 + CC([NH])=O, 112.0
- C-H: C#Cc1nc[c]c(NC(C)=O)n1 + [H] (hydrogen atom), 115.5
- C-C: [C]#C + CC(=O)Nc1ccn[c]n1, 133.0
- C-H: [C]#Cc1nccc(NC(C)=O)n1 + [H] (hydrogen atom), 133.9

FC(F)CN(c1ccccc1)C1CCCO1:

- C-N: FC(F)C[N]c1ccccc1 + [CH]1CCCO1, 69.0
- C-N: [CH2]C(F)F + c1ccc([N]C2CCCO2)cc1, 71.8
- C-C: F[CH]F + [CH2]N(c1ccccc1)C1CCCO1, 85.8
- C-H: FC(F)CN([C]1CCCO1)c1ccccc1 + [H] (hydrogen atom), 90.5
- C-H: FC(F)[CH]N(c1ccccc1)C1CCCO1 + [H] (hydrogen atom), 92.5
- C-N: FC(F)C[N]C1CCCO1 + [c]1ccccc1 (phenyl radical), 94.1
- C-H: FC(F)CN(c1ccccc1)C1CC[CH]O1 + [H] (hydrogen atom), 94.7
- C-H: FC(F)CN(c1ccccc1)C1[CH]CCO1 + [H] (hydrogen atom), 98.4
- C-H: FC(F)CN(c1ccccc1)C1C[CH]CO1 + [H] (hydrogen atom), 98.9
- C-H: F[C](F)CN(c1ccccc1)C1CCCO1 + [H] (hydrogen atom), 102.3
- C-H: FC(F)CN(c1[c]cccc1)C1CCCO1 + [H] (hydrogen atom), 111.1
- C-H: FC(F)CN(c1c[c]ccc1)C1CCCO1 + [H] (hydrogen atom), 112.3
- C-H: FC(F)CN(c1cc[c]cc1)C1CCCO1 + [H] (hydrogen atom), 113.4
- C-F: [F] (fluorine atom) + F[CH]CN(c1ccccc1)C1CCCO1, 121.5

CCNCCl:

- C-Cl: [CH2]NCC + [Cl] (chlorine atom), 82.1
- C-C: [CH3] (methyl radical) + [CH2]NCCl, 84.6
- C-N: CC[NH] + [CH2]Cl, 86.4
- C-N: [CH2]C (ethyl radical) + [NH]CCl, 86.9
- C-H: C[CH]NCCl + [H] (hydrogen atom), 93.8
- C-H: CCN[CH]Cl + [H] (hydrogen atom), 96.5
- N-H: CC[N]CCl + [H] (hydrogen atom), 99.3
- C-H: [CH2]CNCCl + [H] (hydrogen atom), 101.8

CC(=O)Oc1cc(C(C)=O)cc(C(F)(F)F)c1:

- C-O: C[C]=O (acetyl radical) + CC(=O)c1cc([O])cc(C(F)(F)F)c1, 78.2
- C-C: CC(=O)Oc1cc([C]=O)cc(C(F)(F)F)c1 + [CH3] (methyl radical), 86.2
- C-C: [CH3] (methyl radical) + CC(=O)c1cc(O[C]=O)cc(C(F)(F)F)c1, 94.3
- C-H: [CH2]C(=O)c1cc(OC(C)=O)cc(C(F)(F)F)c1 + [H] (hydrogen atom), 96.7
- C-C: CC(=O)Oc1c[c]cc(C(F)(F)F)c1 + C[C]=O (acetyl radical), 98.2
- C-H: [CH2]C(=O)Oc1cc(C(C)=O)cc(C(F)(F)F)c1 + [H] (hydrogen atom), 98.5
- C-O: CC([O])=O + CC(=O)c1c[c]cc(C(F)(F)F)c1, 100.1
- C-C: CC(=O)Oc1c[c]cc(C(C)=O)c1 + F[C](F)F, 109.8
- C-H: CC(=O)Oc1[c]c(C(C)=O)cc(C(F)(F)F)c1 + [H] (hydrogen atom), 112.6
- C-H: CC(=O)Oc1cc(C(C)=O)[c]c(C(F)(F)F)c1 + [H] (hydrogen atom), 113.9
- C-H: CC(=O)Oc1[c]c(C(F)(F)F)cc(C(C)=O)c1 + [H] (hydrogen atom), 114.8
- C-F: CC(=O)Oc1cc([C](F)F)cc(C(C)=O)c1 + [F] (fluorine atom), 119.0

C#CCCOC(=N)CC(C)C:

- C-C: C#C[CH2] + [CH2]OC(=N)CC(C)C, 78.2
- C-O: C#CC[CH2] + CC(C)CC(=N)[O], 81.2
- C-C: C#CCCOC([CH2])=N + C[CH]C (isopropyl radical), 82.8
- C-C: C#CCCOC(=N)C[CH]C + [CH3] (methyl radical), 89.3
- C-H: C#C[CH]COC(=N)CC(C)C + [H] (hydrogen atom), 90.2
- C-H: C#CCCOC(=N)[CH]C(C)C + [H] (hydrogen atom), 93.7
- C-C: C#CCCO[C]=N + [CH2]C(C)C, 95.1
- C-H: C#CCCOC(=N)C[C](C)C + [H] (hydrogen atom), 96.9
- C-O: C#CCC[O] + CC(C)C[C]=N, 97.9
- N-H: C#CCCOC(=[N])CC(C)C + [H] (hydrogen atom), 98.1
- C-H: C#CC[CH]OC(=N)CC(C)C + [H] (hydrogen atom), 98.7
- C-H: C#CCCOC(=N)CC([CH2])C + [H] (hydrogen atom), 101.8
- C-C: [C]#C + [CH2]COC(=N)CC(C)C, 125.5
- C-H: [C]#CCCOC(=N)CC(C)C + [H] (hydrogen atom), 133.3